Geometry (calculated, isolated molecules, Å, at the energy minimum)

43
C16H19N5O3
O -1.308 -1.673 2.182
C 2.503 1.160 -3.111
C -3.430 -1.398 3.248
N 0.457 2.450 -2.987
N -1.833 0.256 0.340
C -1.963 1.256 -0.567
H -0.936 -0.170 0.503
O 2.932 1.900 -3.985
H -0.794 -0.685 3.935
C 6.439 -0.543 -3.920
C 4.469 -0.291 -3.001
C 5.315 0.249 -3.991
C -3.691 0.098 3.555
O -2.983 1.925 -0.664
C -2.848 0.890 2.552
H -3.456 0.346 4.590
N 5.012 -1.324 -2.370
H -4.746 0.322 3.403
H 0.699 -0.129 -1.006
H 5.117 1.081 -4.637
H 7.360 -0.519 -4.476
C -0.733 2.523 -2.350
H 0.815 3.060 -3.702
N 3.191 0.098 -2.613
H -3.028 -2.190 1.208
H -1.461 3.285 -2.558
H -2.550 -3.162 4.137
C 0.419 0.755 -1.555
C -2.435 -2.080 4.188
H 6.832 -2.182 -2.636
H -2.551 -1.766 5.224
H -0.293 -2.380 3.805
C -2.853 -0.014 1.318
H -3.823 0.064 0.824
H -3.243 1.879 2.332
C -0.797 1.480 -1.444
C -2.692 -1.416 1.897
C -1.097 -1.678 3.593
H -4.365 -1.953 3.201
N 6.218 -1.457 -2.955
H -1.821 1.005 2.902
C 1.177 1.384 -2.522
H 2.773 -0.455 -1.885
SMILES: O=C(N[C@@H]1CC[C@@H]2CCO[C@@H]21)c1c[nH]c(C(=O)Nc2cc[nH]n2)c1

43
C16H19N5O3
H 2.166 4.565 2.317
C 0.559 0.258 -1.898
C -0.025 -0.977 -1.511
N -1.203 -3.754 -1.906
N 0.703 1.329 0.250
H 0.020 -1.220 -4.675
O 1.702 2.296 -1.535
H 1.016 1.017 -3.937
H 2.836 1.612 1.881
H -2.947 -7.887 -2.953
H 3.258 3.612 3.313
C -0.815 4.290 2.909
H 0.088 1.278 2.713
H -1.039 -3.391 -0.983
N -1.972 -5.647 -0.803
C 0.203 4.156 4.033
C 0.632 0.259 -3.278
C 2.357 3.560 2.704
C -0.853 -2.999 -2.982
H -0.298 3.825 4.941
H 0.695 3.370 0.636
C 1.036 1.383 -1.070
C -0.286 -1.680 -2.669
N -2.478 -6.840 -1.170
C -2.564 -6.987 -2.507
H -2.736 -7.495 -0.458
H 0.726 5.088 4.244
C 0.252 2.327 2.458
H -0.422 4.913 2.098
O -1.020 2.957 2.454
H -0.046 0.714 0.516
H -1.779 4.686 3.218
H 1.452 2.388 4.285
H 3.089 2.921 0.718
C -2.090 -5.824 -3.072
H -2.000 -5.568 -4.109
C 2.463 2.580 1.537
O -0.987 -3.362 -4.142
C 1.000 2.441 1.127
N 0.117 -0.908 -3.724
C 1.136 3.067 3.496
H -0.207 -1.318 -0.505
C -1.738 -5.036 -1.958
SMILES: O=C(N[C@@H]1CC[C@H]2CCO[C@H]21)c1c[nH]c(C(=O)Nc2cc[nH]n2)c1

41
C14H23NO2S
C -2.570 -0.770 -3.452
H -1.180 0.902 -1.736
N 0.638 0.349 -0.147
H 0.598 0.067 -4.053
C 1.727 0.096 0.778
H 3.031 0.212 3.503
H -0.404 -0.709 2.135
H -3.141 -1.678 -3.648
C 0.948 -0.432 3.795
C 1.563 -1.248 1.487
H -1.877 1.863 -4.036
C -0.557 0.168 -2.261
H 0.505 1.684 -3.374
O 1.947 1.563 4.557
H 0.248 2.384 5.376
C 0.479 -1.196 2.556
H 2.647 0.092 0.198
H -0.718 0.924 3.743
H -1.487 -0.883 -5.302
H -2.942 0.096 -5.396
H -0.882 1.509 -5.437
C -0.075 0.782 -3.576
H 2.517 -1.547 1.927
C 0.628 -0.196 -1.392
H 1.328 -1.978 0.713
S 1.742 1.509 1.939
H -3.248 -0.072 -2.950
H -0.776 -0.180 5.127
H 0.957 1.032 6.279
C 2.022 0.618 3.522
C 0.716 1.406 5.283
H -0.095 0.976 0.134
C -2.091 -0.150 -4.760
C -1.249 1.094 -4.498
H 1.381 -1.132 4.516
H -1.753 -1.503 -1.586
C -0.117 0.410 4.493
H -0.748 -1.831 -2.991
C -1.397 -1.083 -2.530
H 0.173 -2.203 2.838
O 1.514 -0.945 -1.775
SMILES: O=C(N[C@@H]1CC[C@@H]2CCO[C@@H]2S1)C1CCCCC1